**Bond strengths (computed, isolated molecules, 298.15 K, ±0.5 kcal/mol)**

Nc1ccc(F)cn1

bond	radicals formed	bond dissociation enthalpy (kcal/mol)
C-N	amino radical, [NH2] + Fc1cc[c]nc1	104.9
C-F	Nc1cc[c]cn1 + fluorine atom, [F]	125.5
N-H	[NH]c1ccc(F)cn1 + hydrogen atom, [H]	93.8
C-H	Nc1[c]cc(F)cn1 + hydrogen atom, [H]	112.8
C-H	Nc1c[c]c(F)cn1 + hydrogen atom, [H]	114.6
C-H	Nc1ccc(F)[c]n1 + hydrogen atom, [H]	108.5

CSC1CC(C(=O)O)CCC1=O

bond	radicals formed	bond dissociation enthalpy (kcal/mol)
C-S	methyl radical, [CH3] + O=C1CCC(C(=O)O)CC1[S]	75.5
C-S	C[S] + O=C1[CH]CC(C(=O)O)CC1	65.1
C-C	CSC1C[CH]CCC1=O + O=[C]O	91.7
C-O	CSC1CC([C]=O)CCC1=O + hydroxyl radical, [OH]	109.5
C-H	[CH2]SC1CC(C(=O)O)CCC1=O + hydrogen atom, [H]	94.6
C-H	CS[C]1CC(C(=O)O)CCC1=O + hydrogen atom, [H]	83.8
C-H	CSC1[CH]C(C(=O)O)CCC1=O + hydrogen atom, [H]	98.4
C-H	CSC1C[C](C(=O)O)CCC1=O + hydrogen atom, [H]	91.6
O-H	CSC1CC(C([O])=O)CCC1=O + hydrogen atom, [H]	110.0
C-H	CSC1CC(C(=O)O)[CH]CC1=O + hydrogen atom, [H]	99.4
C-H	CSC1CC(C(=O)O)C[CH]C1=O + hydrogen atom, [H]	91.5